## Bond strengths, calculated (isolated molecules, 298.15 K, from a machine-learned potential, ±0.5 kcal/mol)

### O=C(O)C(CC1CC1)C(=O)NCC1CC1

| bond | radicals formed | bond dissociation enthalpy (kcal/mol) |
| --- | --- | --- |
| C-O | O=[C]C(CC1CC1)C(=O)NCC1CC1 + [OH] | 110.9 |
| C-C | O=[C]O + O=C([CH]CC1CC1)NCC1CC1 | 86.9 |
| C-C | O=C(O)[CH]C(=O)NCC1CC1 + [CH2]C1CC1 | 79.0 |
| C-C | [CH2]C(C(=O)O)C(=O)NCC1CC1 + [CH]1CC1 | 99.8 |
| C-C | O=C(O)[CH]CC1CC1 + O=[C]NCC1CC1 | 81.2 |
| C-N | O=[C]C(CC1CC1)C(=O)O + [NH]CC1CC1 | 100.3 |
| C-N | [NH]C(=O)C(CC1CC1)C(=O)O + [CH2]C1CC1 | 96.0 |
| C-C | [CH2]NC(=O)C(CC1CC1)C(=O)O + [CH]1CC1 | 92.3 |
| O-H | [O]C(=O)C(CC1CC1)C(=O)NCC1CC1 + [H] | 110.8 |
| C-H | O=C(O)[C](CC1CC1)C(=O)NCC1CC1 + [H] | 89.0 |
| C-H | O=C(O)C([CH]C1CC1)C(=O)NCC1CC1 + [H] | 97.3 |
| C-H | O=C(O)C(C[C]1CC1)C(=O)NCC1CC1 + [H] | 107.0 |
| C-H | O=C(O)C(CC1[CH]C1)C(=O)NCC1CC1 + [H] | 109.1 |
| N-H | O=C(O)C(CC1CC1)C(=O)[N]CC1CC1 + [H] | 109.0 |
| C-H | O=C(O)C(CC1CC1)C(=O)N[CH]C1CC1 + [H] | 92.4 |
| C-H | O=C(O)C(CC1CC1)C(=O)NC[C]1CC1 + [H] | 107.1 |
| C-H | O=C(O)C(CC1CC1)C(=O)NCC1[CH]C1 + [H] | 109.0 |

### COC(C)CCO

| bond | radicals formed | bond dissociation enthalpy (kcal/mol) |
| --- | --- | --- |
| C-O | [CH3] + CC([O])CCO | 84.2 |
| C-O | C[O] + C[CH]CCO | 88.0 |
| C-C | CO[CH]CCO + [CH3] | 86.7 |
| C-C | C[CH]OC + [CH2]CO | 87.5 |
| C-C | [CH2]C(C)OC + [CH2]O | 89.6 |
| C-O | [CH2]CC(C)OC + [OH] | 96.0 |
| C-H | [CH2]OC(C)CCO + [H] | 96.0 |
| C-H | CO[C](C)CCO + [H] | 95.5 |
| C-H | [CH2]C(CCO)OC + [H] | 101.9 |
| C-H | COC(C)[CH]CO + [H] | 100.9 |
| C-H | COC(C)C[CH]O + [H] | 93.3 |
| O-H | COC(C)CC[O] + [H] | 105.9 |

### NC(=O)C1CCN(O)C(=O)C1

| bond | radicals formed | bond dissociation enthalpy (kcal/mol) |
| --- | --- | --- |
| C-N | [NH2] + O=[C]C1CCN(O)C(=O)C1 | 99.7 |
| C-C | N[C]=O + O=C1C[CH]CCN1O | 86.0 |
| N-O | NC(=O)C1CC[N]C(=O)C1 + [OH] | 71.2 |
| N-H | [NH]C(=O)C1CCN(O)C(=O)C1 + [H] | 112.6 |
| C-H | NC(=O)[C]1CCN(O)C(=O)C1 + [H] | 92.8 |
| C-H | NC(=O)C1[CH]CN(O)C(=O)C1 + [H] | 101.0 |
| C-H | NC(=O)C1C[CH]N(O)C(=O)C1 + [H] | 91.5 |
| O-H | NC(=O)C1CCN([O])C(=O)C1 + [H] | 84.1 |
| C-H | NC(=O)C1[CH]C(=O)N(O)CC1 + [H] | 94.9 |